## Reaction energies, computed (gas phase, 298.15 K, from a machine-learned potential, ±0.03 eV)

reaction: ΔH (eV) | Gibbs energy of reaction (eV)
Clc1ncccc1-c1cccs1 + Br (hydrogen bromide) ⇌ Brc1ncccc1-c1cccs1 + Cl (hydrogen chloride): -0.015 | -0.015
O=[N+]([O-])c1ccsc1-c1cccnc1Br + O (water) ⇌ Brc1ncccc1-c1cccs1 + O[N+](=O)[O-] (nitric acid): 1.190 | 1.120
C#CCc1ncccc1[N+](=O)[O-] + O (water) ⇌ C#CCc1ccccn1 (2-propargylpyridine) + O[N+](=O)[O-] (nitric acid): 1.082 | 1.012
C=CCc1ccccn1 (2-allylpyridine) ⇌ C#CCc1ccccn1 (2-propargylpyridine) + [H][H] (hydrogen): 1.734 | 1.357